Calculated geometry and vibrations (isolated molecules, Å, at the energy minimum)

CCO[C@@H]1[C@@H](C(F)(F)F)[C@@H]1S(N)(=O)=O, C6H10F3NO3S

24
C6H10F3NO3S
H 2.194 0.102 0.344
N -2.331 -1.330 0.942
H -2.083 0.633 -1.416
H -3.164 -1.593 1.450
H 1.981 -2.871 1.047
O -3.460 0.846 0.899
O -1.229 0.710 1.969
H 0.107 -0.423 -1.914
C 1.871 -0.924 0.148
S -2.147 0.296 0.957
H 2.285 -1.233 -0.817
C -0.058 -0.112 -0.888
C 2.302 -1.852 1.254
C -1.372 0.545 -0.609
H 0.234 1.689 0.354
F -0.316 1.870 -2.898
C -0.109 1.363 -0.617
F -0.478 3.501 -1.499
H 1.869 -1.533 2.200
H 3.386 -1.842 1.348
H -1.493 -1.804 1.253
C 0.129 2.334 -1.722
F 1.436 2.587 -1.863
O 0.446 -0.959 0.079

Harmonic vibrations (cm^-1): 41, 52, 67, 74, 82, 100, 163, 188, 209, 231, 255, 285, 306, 319, 400, 409, 436, 474, 494, 538, 564, 583, 598, 668, 693, 767, 824, 863, 897, 922, 948, 984, 1036, 1056, 1081, 1111, 1121, 1143, 1159, 1189, 1192, 1198, 1209, 1255, 1280, 1306, 1312, 1373, 1404, 1412, 1435, 1495, 1501, 1511, 1533, 1575, 3014, 3052, 3056, 3135, 3137, 3138, 3195, 3209, 3517, 3638
Zero-point energy: 463.0 kJ/mol
Entropy at 298.15 K (vibrations below 60 cm^-1 counted as 60): 512.0 J/(mol K)
Rotational constants (GHz): 0.692, 0.504, 0.338

CCO[C@@H]1[C@@H](C(F)(F)F)[C@H]1S(N)(=O)=O, C6H10F3NO3S

24
C6H10F3NO3S
O -0.290 0.203 -1.726
O -0.356 -1.510 2.239
H 1.488 -1.121 -4.203
N 1.117 0.293 3.199
F -2.725 -0.174 1.433
H 1.253 0.936 0.324
C 0.397 0.363 0.652
H -1.083 -1.022 -0.212
C -0.575 -0.084 -0.411
F -2.990 1.930 1.097
C 0.849 -0.380 -3.726
C -2.092 0.993 1.427
O 2.048 -1.335 1.618
H -0.071 -0.291 -4.299
C 0.550 -0.794 -2.309
F -1.712 1.252 2.690
H 0.329 0.402 3.821
H 0.035 -1.759 -2.278
S 0.803 -0.727 1.958
C -0.936 1.058 0.468
H 1.466 -0.883 -1.716
H 1.361 0.580 -3.741
H -0.838 2.039 0.026
H 1.972 0.031 3.668

Harmonic vibrations (cm^-1): 51, 56, 71, 76, 86, 114, 160, 182, 197, 238, 248, 285, 303, 321, 381, 411, 424, 475, 502, 533, 552, 570, 606, 625, 691, 763, 824, 862, 887, 924, 947, 980, 1043, 1067, 1088, 1098, 1121, 1150, 1162, 1186, 1190, 1192, 1215, 1229, 1302, 1313, 1316, 1372, 1407, 1418, 1438, 1494, 1506, 1511, 1535, 1586, 3012, 3053, 3054, 3135, 3140, 3143, 3193, 3201, 3537, 3654
Zero-point energy: 463.0 kJ/mol
Entropy at 298.15 K (vibrations below 60 cm^-1 counted as 60): 511.4 J/(mol K)
Rotational constants (GHz): 0.703, 0.509, 0.337

CCO[C@@H]1[C@H](C(F)(F)F)[C@H]1S(N)(=O)=O, C6H10F3NO3S

24
C6H10F3NO3S
H -1.072 0.826 0.217
C -0.663 -0.094 0.609
H 2.792 0.654 -0.146
F -0.987 -2.031 -2.472
H 2.984 1.160 -2.587
F -2.780 -1.686 -1.332
S -0.775 -0.258 2.343
H -0.854 -2.273 0.243
H 1.425 1.770 -0.022
H 1.620 2.275 -2.463
O 1.081 0.071 -1.142
H 1.281 -1.161 0.541
H 3.135 2.637 -1.626
F -1.618 -0.018 -2.033
H -2.665 0.465 3.249
O -0.240 -1.543 2.668
N -2.388 -0.278 2.625
H -2.719 -1.188 2.909
C -1.528 -1.250 -1.534
C 0.564 -0.639 -0.085
C 2.456 1.839 -1.921
O -0.262 0.941 2.921
C -0.750 -1.322 -0.258
C 1.963 1.103 -0.702

Harmonic vibrations (cm^-1): 40, 43, 64, 69, 75, 89, 151, 192, 198, 219, 246, 282, 298, 314, 370, 409, 449, 467, 508, 515, 557, 566, 598, 621, 717, 820, 823, 845, 907, 924, 932, 974, 1031, 1049, 1082, 1089, 1133, 1155, 1157, 1188, 1190, 1200, 1205, 1245, 1276, 1300, 1311, 1392, 1410, 1416, 1444, 1493, 1500, 1509, 1534, 1592, 3010, 3050, 3054, 3135, 3136, 3141, 3196, 3205, 3547, 3663
Zero-point energy: 462.5 kJ/mol
Entropy at 298.15 K (vibrations below 60 cm^-1 counted as 60): 517.6 J/(mol K)
Rotational constants (GHz): 0.676, 0.496, 0.330

CCO[C@@H]1[C@@H](C(N)=O)[C@H](CC)CC[C@]1(OC)SCSC, C14H27NO3S2

47
C14H27NO3S2
O 0.796 -0.637 3.764
C 0.234 -0.854 2.706
H -4.069 -0.063 -2.743
H -0.530 -2.596 3.299
H 2.713 -2.860 -0.177
H -0.391 0.952 1.977
H 2.076 0.802 2.509
H -2.668 0.786 -0.411
H 1.500 -4.129 0.063
S -2.877 -1.808 -1.696
C -2.069 2.783 -0.994
S 0.086 -1.245 -2.385
C 0.283 0.186 1.580
H 1.142 3.079 2.933
C -0.313 -0.201 0.212
H -1.348 -2.902 -3.188
H -0.983 -3.192 -1.483
H 1.107 4.248 1.612
O -0.622 0.978 -0.509
H -3.218 -1.038 -3.956
C 0.904 3.211 1.877
H -1.227 -0.787 0.345
N -0.581 -1.937 2.540
H 1.643 -3.326 -1.521
H 2.686 -0.926 -1.369
C 1.690 0.806 1.488
H -2.018 2.562 -2.059
H -1.287 3.502 -0.755
H -0.168 3.053 1.755
H 1.851 0.611 -1.282
H 3.575 0.391 0.530
C -1.260 -2.430 -2.210
H 2.751 -1.033 1.142
H 1.380 2.338 -0.024
C -1.890 1.522 -0.185
C 0.658 -1.029 -0.652
O 0.725 -2.274 0.016
H -0.638 -2.333 1.617
H -2.317 0.143 -2.967
H 2.765 2.577 1.026
C 2.010 -0.331 -0.754
H -3.036 3.236 -0.778
C 1.709 -3.190 -0.441
C 1.718 2.261 1.008
C 2.595 -0.079 0.632
C -3.137 -0.573 -2.976
H -1.950 1.748 0.886

Harmonic vibrations (cm^-1): 10, 32, 50, 58, 63, 73, 94, 106, 127, 134, 141, 144, 163, 175, 181, 192, 214, 226, 237, 245, 264, 265, 290, 303, 322, 345, 349, 362, 400, 422, 428, 449, 494, 519, 549, 563, 608, 628, 645, 667, 714, 730, 740, 771, 785, 813, 822, 842, 884, 887, 920, 933, 941, 966, 980, 991, 1014, 1030, 1055, 1069, 1078, 1093, 1114, 1128, 1141, 1156, 1160, 1172, 1183, 1186, 1189, 1193, 1213, 1229, 1246, 1275, 1284, 1306, 1310, 1323, 1339, 1351, 1354, 1364, 1374, 1383, 1398, 1401, 1413, 1415, 1417, 1423, 1449, 1470, 1471, 1488, 1489, 1492, 1492, 1495, 1504, 1507, 1509, 1516, 1525, 1536, 1643, 1750, 2998, 3026, 3031, 3033, 3034, 3038, 3038, 3039, 3044, 3045, 3056, 3057, 3063, 3079, 3091, 3101, 3104, 3110, 3113, 3122, 3127, 3128, 3130, 3143, 3144, 3564, 3686
Zero-point energy: 1067.8 kJ/mol
Entropy at 298.15 K (vibrations below 60 cm^-1 counted as 60): 676.0 J/(mol K)
Rotational constants (GHz): 0.371, 0.247, 0.206

CCO[C@@H]1[C@H](C(N)=O)[C@@H](CC)CC[C@@]1(OC)SCSC, C14H27NO3S2

47
C14H27NO3S2
H -2.654 3.920 2.508
C 0.208 -1.018 -0.305
C 1.457 -2.550 -1.703
C -1.858 2.654 0.945
H -2.812 2.183 0.692
C 2.759 0.543 -1.578
C -0.877 0.389 1.506
H 0.222 2.134 0.915
O -1.521 2.733 -2.555
H 2.438 -3.016 -1.673
C 0.411 0.276 -1.125
S -1.365 -1.780 -0.892
O 1.646 0.875 -0.756
C -0.711 1.280 -0.825
H 1.243 2.924 -1.100
S -2.421 -3.132 1.536
H 1.167 -0.304 1.429
H -1.708 -4.097 -0.546
H -0.795 0.635 2.565
H -2.489 -5.545 1.514
H 0.417 0.049 -2.196
H 3.032 -0.502 -1.433
H -1.751 3.510 0.275
N 0.444 3.295 -1.585
C -1.890 3.154 2.383
H -0.930 3.591 2.663
H -1.877 -0.025 1.352
H -2.111 2.353 3.087
H -1.663 0.809 -1.075
H 3.655 2.492 -1.353
H 0.694 -3.312 -1.863
H -0.321 -3.496 0.390
H 2.489 0.692 -2.629
C -0.733 1.659 0.666
H 4.787 1.205 -1.774
C -1.349 -3.289 0.089
H 4.144 1.311 -0.131
C -0.640 2.488 -1.750
H -2.782 -4.850 3.116
C -2.170 -4.780 2.220
H -0.011 -1.574 1.752
H -1.127 -4.935 2.490
C 3.904 1.444 -1.184
H 0.565 4.036 -2.252
O 1.296 -1.911 -0.447
C 0.169 -0.667 1.175
H 1.420 -1.849 -2.538

Harmonic vibrations (cm^-1): 36, 39, 45, 49, 53, 60, 79, 91, 96, 105, 144, 158, 163, 168, 173, 192, 202, 208, 232, 240, 262, 268, 283, 287, 309, 314, 334, 346, 375, 403, 413, 455, 482, 493, 520, 558, 595, 617, 670, 693, 714, 740, 770, 789, 796, 828, 838, 850, 854, 891, 919, 949, 964, 976, 977, 985, 1005, 1030, 1041, 1070, 1086, 1111, 1121, 1132, 1137, 1144, 1152, 1154, 1176, 1182, 1186, 1192, 1214, 1227, 1242, 1264, 1284, 1306, 1309, 1319, 1343, 1348, 1355, 1362, 1377, 1381, 1390, 1399, 1403, 1410, 1419, 1439, 1454, 1475, 1476, 1485, 1490, 1491, 1493, 1495, 1498, 1506, 1508, 1514, 1516, 1533, 1617, 1757, 3001, 3016, 3020, 3029, 3033, 3035, 3037, 3039, 3043, 3046, 3053, 3071, 3079, 3086, 3092, 3099, 3104, 3106, 3108, 3120, 3124, 3125, 3134, 3136, 3144, 3571, 3713
Zero-point energy: 1066.0 kJ/mol
Entropy at 298.15 K (vibrations below 60 cm^-1 counted as 60): 691.0 J/(mol K)
Rotational constants (GHz): 0.369, 0.208, 0.163

CCO[C@@H]1[C@H](C(N)=O)[C@@H](CC)CC[C@]1(OC)SCSC, C14H27NO3S2

47
C14H27NO3S2
H 1.235 -3.244 -2.989
C -0.439 -0.087 -0.672
H 2.008 1.177 4.063
C 1.522 -2.227 -0.467
H 2.458 1.580 1.626
C 1.280 1.899 4.423
H -0.135 0.244 -1.668
C -1.709 1.907 -1.027
H 2.313 3.017 0.585
H -3.771 2.076 -0.435
C 0.422 -2.539 -2.797
H 1.582 -0.738 -3.251
H -0.478 -3.004 -3.208
H 2.346 -2.787 -0.914
C -1.566 -2.159 0.448
C -0.525 1.012 2.541
S 0.555 -0.325 1.964
C -0.891 -1.553 -0.800
H 1.468 2.107 5.474
H 0.844 -1.514 -4.640
H 2.798 -0.684 0.320
H -0.077 -3.481 -0.991
S -0.385 1.226 4.319
O -1.523 0.728 -0.249
C 1.930 -0.763 -0.336
H -2.743 -0.509 0.655
H -3.044 3.583 -1.001
N -2.642 -1.475 0.916
H 1.367 -2.639 0.532
H -0.793 2.497 -1.016
H -1.927 1.623 -2.063
O 1.105 1.499 0.052
C 0.243 -2.477 -1.272
C 0.691 -1.264 -3.591
H -1.565 0.769 2.346
H -1.678 -1.543 -1.563
H 2.215 -0.345 -1.303
H -3.026 -1.801 1.786
C -2.861 2.675 -0.428
C 2.340 1.931 0.599
H 3.185 1.588 0.001
C 0.805 0.123 0.200
H -0.268 1.929 2.014
H 1.356 2.825 3.857
O -1.234 -3.235 0.908
H -0.149 -0.572 -3.548
H -2.638 2.955 0.600

Harmonic vibrations (cm^-1): 34, 46, 48, 54, 58, 71, 85, 100, 108, 112, 128, 138, 166, 170, 185, 198, 209, 223, 245, 261, 262, 266, 278, 300, 305, 329, 344, 351, 383, 415, 438, 463, 498, 510, 554, 580, 603, 608, 664, 701, 713, 741, 759, 778, 782, 793, 825, 831, 838, 873, 919, 922, 948, 979, 993, 1013, 1019, 1038, 1057, 1071, 1092, 1112, 1130, 1135, 1138, 1143, 1146, 1154, 1162, 1182, 1189, 1198, 1218, 1220, 1228, 1264, 1292, 1306, 1316, 1323, 1337, 1347, 1352, 1376, 1386, 1390, 1398, 1403, 1410, 1414, 1425, 1444, 1450, 1466, 1472, 1484, 1491, 1492, 1494, 1498, 1505, 1509, 1515, 1519, 1523, 1535, 1619, 1755, 3004, 3012, 3018, 3024, 3036, 3038, 3042, 3044, 3045, 3054, 3056, 3071, 3073, 3080, 3083, 3092, 3096, 3107, 3123, 3128, 3129, 3131, 3137, 3144, 3147, 3560, 3704
Zero-point energy: 1067.8 kJ/mol
Entropy at 298.15 K (vibrations below 60 cm^-1 counted as 60): 682.7 J/(mol K)
Rotational constants (GHz): 0.384, 0.213, 0.212